# Calculated electron affinities of radicals (gas phase, 298.15 K, machine-learned potential, ±2 kJ/mol)

radical: anion; electron affinity (kJ/mol)
CC(=O)NC1CCCC(CO)[N]1: CC(=O)NC1CCCC(CO)[N-]1; 177
[CH2]C(=O)NC1CCCC(CO)N1: [CH2-]C(=O)NC1CCCC(CO)N1; 182
CC(=O)NC1CCCC(C[O])N1: CC(=O)NC1CCCC(C[O-])N1; 229
CC(=O)[N]C1CCCC(CO)N1: CC(=O)[N-]C1CCCC(CO)N1; 301